## Isomers, computed (gas phase, 298.15 K)

### C4H8O4S (±0.19 kcal/mol)

isomer	enthalpy above the lowest of these (kcal/mol)
CS(=O)(=O)CO/C=C\O	0.0
CS(=O)(=O)CO/C=C/O	4.7

### C8H21NSi (±0.5 kcal/mol)

isomer	enthalpy above the lowest of these (kcal/mol)
CC[C@@H](CN)C[Si](C)(C)C	0.0
CC(C)C[C@@H](N)[Si](C)(C)C	0.1
CCC[C@@H](CN)[Si](C)(C)C	1.2

### C6H9N (±0.3 kcal/mol)

isomer	enthalpy above the lowest of these (kcal/mol)
C/C=C/CCC#N	0.0
C=C(C)/C=C/C=N	12.9
C#CCC/C=C\N	35.5